Geometry (calculated, isolated molecules, Å, at the energy minimum)

43
C13H21BF2N2O4
F -2.2960 2.4050 -5.2894
H -3.1708 0.7267 -3.3315
H -0.8716 2.0879 1.4109
C -1.6997 2.2660 -3.0231
H 3.0780 -0.6521 -1.5056
H 1.8327 0.3981 3.3396
H 0.6179 2.0826 -0.5847
H 1.3470 -1.8014 4.4157
C -0.2296 1.8101 -1.1942
H 2.2954 -2.6133 3.1579
H 1.2078 0.6991 0.7817
O -0.0500 -3.5277 0.9652
C -0.5515 -0.3721 0.1254
H 3.0876 -1.5116 4.2917
C -1.8229 -0.9680 0.7453
C -0.6215 2.6378 -2.2394
H -1.5628 -1.6009 1.5891
C -0.9361 0.6303 -0.9526
H -0.5154 -2.0393 -1.1975
H -1.5121 3.9696 -4.3431
O 2.1621 -2.8654 0.5509
H 0.4154 -4.1805 1.4921
C 2.1773 -1.6905 3.7208
C 0.3087 0.2704 1.2313
C 0.2329 -1.5303 -0.5810
H -1.2095 0.8603 2.6367
H -2.3566 -1.5630 0.0102
H 0.8395 -0.3863 -2.1425
C -2.3353 1.0612 -2.7294
H -0.0876 3.5583 -2.4389
C 1.9204 -0.5382 2.7807
H 2.7408 -0.4258 2.0629
H 2.6508 -2.1501 0.1337
O 0.7158 -0.7985 2.0794
H -2.4940 -0.1784 1.0799
H 0.2625 1.8268 2.7308
C -0.4231 1.3271 2.0482
C -2.1757 3.1285 -4.1448
N -1.9685 0.2644 -1.7320
O 2.3509 -0.4666 -0.9046
B 0.8234 -2.6426 0.4048
N 1.2362 -1.1333 -1.5778
F -3.4128 3.6258 -3.8728

Structure: CCO[C@H](C)[C@@](C)(c1ccc(C(F)F)cn1)[C@@H](NO)B(O)O

39
C13H25N
H 1.0606 -1.3179 -1.1672
C -0.6909 0.2408 -2.3913
C 0.4683 -0.8323 -0.3908
H -2.5500 -0.6454 -1.6776
C 0.4027 -0.0539 -3.4245
H 1.7085 0.3786 0.8995
C 1.3617 -0.6527 0.8478
C -1.1135 1.2068 -0.0981
H -1.5092 2.0270 -0.7014
H 0.8335 -1.0400 -3.2433
H -2.2735 -0.8487 -3.3976
H -0.4570 0.8683 -5.0323
C 1.5594 -0.7506 3.3716
H -1.9176 1.1789 2.7468
H -0.6856 -0.7375 -5.0182
C -1.7799 -0.8274 -2.4262
H -1.3577 -0.9158 1.5934
H 2.2623 -1.2589 0.7327
H 3.2509 0.0615 4.3167
H -0.9910 2.7868 1.3572
H -1.3610 -1.8183 -2.2449
H -0.3458 -1.5252 -0.1647
H 3.1924 0.2660 2.4862
H -1.9684 0.5603 0.1192
H -1.0912 -0.9649 3.3119
H -1.1447 1.1937 -2.6907
C 2.7260 -0.1061 3.3873
C -0.5633 1.7932 1.2120
H 0.6073 -2.1529 2.1407
H 1.1527 -1.0971 4.3176
N -0.0066 -0.0142 -4.8250
H 0.5103 1.9533 1.1159
H 0.7484 1.1477 -1.1147
C -0.8762 0.9850 2.4764
H 1.2112 0.6692 -3.2960
C 0.7109 -1.0606 2.1701
C -0.7127 -0.5281 2.3838
C -0.1012 0.4643 -0.9833
H -0.2699 1.3668 3.3010

Structure: C=C[C@H]1CCCC[C@H]([C@H](C)CN)CC1